## Bonds broken and formed (computed, gas phase, 298.15 K, bond dissociation enthalpies in kJ/mol, ±2 kJ/mol)

c1ccc(CC2COO2)cc1 + S (hydrogen sulfide) → Sc1ccccc1 (thiophenol) + CC1COO1: ΔH 19 kJ/mol
  broken: C-C in c1ccc(CC2COO2)cc1 429, S-H in S (hydrogen sulfide) 380
  formed: C-S in Sc1ccccc1 (thiophenol) 366, C-H in CC1COO1 424

c1ccc(OC2COO2)cc1 + CCl (chloromethane) → C (methane) + Clc1ccc(OC2COO2)cc1: ΔH -19 kJ/mol
  broken: H-C in c1ccc(OC2COO2)cc1 476, C-Cl in CCl (chloromethane) 350
  formed: H-C in C (methane) 438, C-Cl in Clc1ccc(OC2COO2)cc1 407

C#CC1COOC1 + Br (hydrogen bromide) → BrC1COOC1 + C#C (acetylene): ΔH 36 kJ/mol
  broken: C-C in C#CC1COOC1 517, Br-H in Br (hydrogen bromide) 365
  formed: C-Br in BrC1COOC1 289, C-H in C#C (acetylene) 557